# Acidities, calculated (isolated molecules, 298.15 K, machine-learned potential, ±0.5 kcal/mol)

## Cc1coc(CO)n1

ion formed	atom	deprotonation enthalpy (kcal/mol)
Cc1coc(C[O-])n1	O	370.7

## Oc1ccc(C2CC2)o1

ion formed	atom	deprotonation enthalpy (kcal/mol)
[O-]c1ccc(C2CC2)o1	O	340.4

## CS(=O)(=O)C1OC1C#N

ion formed	atom	deprotonation enthalpy (kcal/mol)
[CH2-]S(=O)(=O)C1OC1C#N	C	349.3
CS(=O)(=O)[C-]1OC1C#N	C	350.5
CS(=O)(=O)C1O[C-]1C#N	C	352.5